Tautomeric equilibria, calculated (gas phase, 298.15 K, ±0.4 kcal/mol)

tautomer A: tautomer B; ΔH (A to B) (kcal/mol); ΔG (A to B) (kcal/mol); B at equilibrium (%)
OC1=CC(C2CC2)CN1: O=C1CC(C2CC2)CN1; -26.6; -26.7; >99
OC1=NCC(C2CC2)C1: O=C1CC(C2CC2)CN1; -11.7; -11.8; >99